**Calculated geometry (gas phase, Å, at the energy minimum)**

28
C11H15NO
C 2.5221 -1.7622 1.2827
H -0.5248 0.2823 -2.0021
H 2.2483 -3.1923 -0.2957
H 0.0904 -2.2705 -1.0247
N 3.7186 -2.3261 1.7398
H -1.7263 2.9893 -0.0654
H 4.3149 -1.6782 2.2273
C 0.6112 -1.8089 -0.1944
C -3.5822 1.1975 -1.2608
H 4.2320 -2.8239 1.0316
C -0.2353 2.0355 -0.8504
H -3.7370 0.7035 -0.3117
H -0.0755 2.6520 -1.7408
H -1.9366 -0.9393 -0.3276
C 1.8315 -2.3318 0.2119
H -4.4544 1.5999 -1.7554
H -1.7430 0.4075 0.7862
C -1.2636 -0.1326 -0.0309
H -2.2841 1.8009 -2.7741
C -1.0812 0.8141 -1.2220
C 0.0388 -0.7114 0.4478
C 1.9585 -0.6630 1.9310
H 2.4789 -0.2116 2.7662
O -0.8190 2.7992 0.1907
C -2.3746 1.2926 -1.8186
H 0.7367 1.7155 -0.4806
H 0.3194 0.7110 2.0247
C 0.7364 -0.1488 1.5156
SMILES: C=C[C@@H](CO)Cc1ccc(N)cc1

19
C8H8N2O
H -1.5632 1.6952 -1.6401
C -0.2632 -0.9324 2.0538
H -1.0306 -0.5317 -2.5704
O 0.1018 -1.7822 4.2361
H 1.7997 -0.6665 2.5906
H 1.4609 1.1234 -1.8238
C 1.0509 -0.5192 1.8260
H -1.7321 -1.8550 3.3779
C 0.2486 0.1920 -0.2946
C -0.6688 -1.5772 3.3276
C -0.6668 1.6133 -2.2352
H -0.3815 2.4887 -2.7973
C -0.3457 0.2710 -2.7957
C 0.4504 0.7987 -1.6232
N -1.2436 -0.7862 1.1667
H 0.1625 0.2163 -3.7457
H 2.2983 0.4139 0.3439
C 1.3118 0.0624 0.6114
N -0.9895 -0.2245 -0.0080
SMILES: O=Cc1ccc(C2CC2)nn1

43
C17H19N7
C -2.1018 1.8673 -1.1335
H -2.9760 -0.6448 -0.4682
C -5.5487 -0.2499 0.5137
H 5.4152 0.3396 1.0477
H -2.3199 2.8447 -1.5664
H -5.5515 -0.9690 -0.3112
N 4.5438 -3.5430 -1.0275
C -4.2232 -0.3501 1.2600
H 2.6210 -3.0852 -1.4957
H -3.2603 2.1781 0.6330
N 3.4638 -2.7618 -1.0500
H -5.8351 1.8621 0.7838
H -2.1197 0.0001 0.9256
H 8.5194 -2.3370 0.9137
H -6.3757 -0.5192 1.1720
C 5.4453 -2.7933 -0.3596
C 4.9131 -1.5388 0.0392
C 5.7565 -0.6381 0.7317
H 7.2220 -4.0533 -0.3278
C -3.2491 1.4662 -0.1993
N 2.4876 -0.7404 -0.4420
C -4.5827 1.5626 -0.9356
N 0.4671 3.1837 1.0863
C 3.5868 -1.5639 -0.4378
H -4.2521 0.3059 2.1348
C 1.3427 1.2382 0.2288
H 0.1254 0.1417 -1.1685
H -4.0702 -1.3647 1.6305
H 3.3381 0.6692 0.8575
H -4.7245 2.5792 -1.3083
H -4.5489 0.9044 -1.8113
C -0.7921 1.9560 -0.4184
C 7.4896 -2.1574 0.6390
C -5.7511 1.1538 -0.0455
H -6.6853 1.2101 -0.6059
H -2.0258 1.1431 -1.9478
N 1.4585 2.3135 1.0200
C 6.7815 -3.1098 -0.0433
N -0.6399 3.0223 0.3894
N 7.0002 -0.9384 1.0218
C 2.5046 0.3455 0.2385
C 0.2080 1.0095 -0.5308
C -3.0567 0.0610 0.3672
SMILES: C(=N\c1[nH]nc2ccncc12)/c1cc(CC2CCCCC2)nnn1

14
C4H6N2O2
H 0.7012 -2.2936 1.4950
O 0.9298 -1.4348 -0.3796
H 2.0490 -2.8694 0.4748
C 0.2010 -0.3281 -0.1749
C 1.4879 -2.0010 0.8017
C -0.4348 0.3929 -1.2137
H -1.0817 1.8705 1.5186
H -0.4331 0.1860 -2.2673
C -1.0440 1.4224 -0.5385
N 0.0115 0.1933 1.0215
H 2.1437 -1.2864 1.2959
N -0.7683 1.2881 0.7672
H -1.9547 2.3973 -1.8730
O -1.8075 2.4628 -0.9278
SMILES: COc1cc(O)[nH]n1